**Computed reaction energies (gas phase, 298.15 K, from a machine-learned potential, ±0.8 kcal/mol)**

reaction                                                                                    reaction enthalpy (kcal/mol)  Gibbs energy of reaction (kcal/mol)
O=Cc1c[nH]c2cc(C3CC3)ccc12 + CO -> COC(O)c1c[nH]c2cc(C3CC3)ccc12                            -6.5                          5.9
O=Cc1c[nH]c2cc(C3CC3)ccc12 + ClCl -> O=Cc1c[nH]c2cc(C3CC3Cl)ccc12 + Cl                      -27.7                         -27.2
O=Cc1c[nH]c2cc(C3CC3)ccc12 + O[N+](=O)[O-] -> O=Cc1c[nH]c2cc(C3CC3)cc([N+](=O)[O-])c12 + O  -26.1                         -24.7
O=Cc1c[nH]c2cc(C3CC3)ccc12 + OO -> O=C(O)c1c[nH]c2cc(C3CC3)ccc12 + O                        -87.4                         -86.0
O=Cc1c[nH]c2cc(C3CC3)ccc12 + C -> C=O + Cc1c[nH]c2cc(C3CC3)ccc12                            15.1                          13.3
O=Cc1c[nH]c2cc(C3CC3)ccc12 + ClCl -> O=Cc1c[nH]c2cc(C3(Cl)CC3)ccc12 + Cl                    -28.5                         -27.8
O=Cc1c[nH]c2cc(C3CC3)ccc12 + [H][H] -> CCCc1ccc2c(C=O)c[nH]c2c1                             -35.8                         -28.1
O=Cc1c[nH]c2cc(C3CC3)ccc12 + [H][H] -> OCc1c[nH]c2cc(C3CC3)ccc12                            -11.9                         -3.8